Relaxed molecules, calculated positions (Å). Atoms in no particular order

O1: at (-0.294, -0.666, 0.875)
H2: at (-1.007, 2.916, -0.492)
H3: at (0.626, 2.498, 1.270)
O4: at (-1.682, 1.039, -0.746)
H5: at (1.359, 0.265, 1.717)
H6: at (-2.019, 2.350, 0.825)
H7: at (-0.124, -2.677, 0.710)
C8: at (0.432, 0.454, 1.187)
H9: at (1.369, -1.864, 1.199)
H10: at (0.805, -0.913, -2.673)
C11: at (-1.222, 2.054, 0.136)
H12: at (-1.864, 0.263, -0.211)
C13: at (0.014, 1.685, 0.904)
H14: at (-0.152, -0.179, -1.418)
N15: at (0.500, -0.890, -1.717)
C16: at (0.496, -1.798, 0.548)
O17: at (1.773, -2.704, -1.224)
C18: at (0.991, -1.833, -0.891)

Bonds of each atom but hydrogen, with their lengths:
O1: C8 1.371, C16 1.419
O4: C11 1.421, H12 0.960
C8: O1 1.371, H5 1.084, C13 1.330
C11: H2 1.088, O4 1.421, H6 1.094, C13 1.501
C13: H3 1.081, C8 1.330, C11 1.501
N15: H10 1.004, H14 1.010, C18 1.346
C16: O1 1.419, H7 1.088, H9 1.091, C18 1.522
O17: C18 1.217
C18: N15 1.346, C16 1.522, O17 1.217

Double bonds: C8=C13, O17=C18

C8=C13 Z: O1 and C11 on the same side

SMILES: NC(=O)CO/C=C\CO

Atoms in the order of the SMILES: N15, C18, O17, C16, O1, C8, C13, C11, O4

---

H1: at (-2.351, -0.297, -0.890)
H2: at (-0.650, -0.001, -0.536)
O3: at (1.864, 0.145, 0.398)
C4: at (-1.781, 3.266, -1.254)
S5: at (-0.382, -0.963, 2.483)
C6: at (1.875, -0.694, -1.671)
H7: at (-3.036, 1.257, 0.918)
H8: at (-1.355, 1.490, 1.380)
C9: at (1.161, -1.690, 1.812)
H10: at (1.046, -2.770, 1.766)
C11: at (2.071, 0.416, -0.919)
H12: at (-1.687, 4.044, -1.969)
C13: at (-1.894, 2.391, -0.432)
C14: at (-2.016, 1.301, 0.533)
H15: at (1.915, -1.443, 2.560)
C16: at (-1.646, -0.036, -0.099)
H17: at (1.266, -2.754, -0.981)
H18: at (1.972, -0.762, -2.740)
S19: at (-1.756, -1.424, 1.066)
C20: at (1.522, -1.171, 0.481)
C21: at (1.513, -1.732, -0.755)
H22: at (2.352, 1.426, -1.151)

Bonds of each atom but hydrogen, with their lengths:
O3: C11 1.360, C20 1.362
C4: H12 1.061, C13 1.206
S5: C9 1.833, S19 2.027
C6: C11 1.355, H18 1.076, C21 1.431
C9: S5 1.833, H10 1.087, H15 1.090, C20 1.474
C11: O3 1.360, C6 1.355, H22 1.074
C13: C4 1.206, C14 1.461
C14: H7 1.091, H8 1.091, C13 1.461, C16 1.524
C16: H1 1.091, H2 1.088, C14 1.524, S19 1.815
S19: S5 2.027, C16 1.815
C20: O3 1.362, C9 1.474, C21 1.357
C21: C6 1.431, H17 1.075, C20 1.357

Triple bond: C4#C13
Aromatic bonds: O3:C11, O3:C20, C6:C11, C6:C21, C20:C21

SMILES: C#CCCSSCc1ccco1

Atoms in the order of the SMILES: C4, C13, C14, C16, S19, S5, C9, C20, C21, C6, C11, O3

---

C1: at (0.309, -2.542, 0.388)
O2: at (1.298, 0.241, -1.599)
H3: at (0.323, -1.734, -0.345)
H4: at (-0.541, -1.530, 3.283)
O5: at (0.148, -0.180, 1.956)
H6: at (-1.334, 1.110, -1.969)
H7: at (-0.937, 2.695, -2.715)
H8: at (0.901, 2.354, 1.480)
H9: at (0.206, -3.496, -0.119)
C10: at (-0.652, 1.651, -2.616)
O11: at (0.689, 2.349, -0.518)
O12: at (-1.222, 0.525, 0.316)
C13: at (-0.832, -2.372, 1.346)
O14: at (-1.744, -3.159, 1.445)
C15: at (-0.823, -1.180, 2.293)
O16: at (1.822, 2.412, -2.663)
C17: at (0.903, 1.617, 0.680)
H18: at (-0.567, 1.186, -3.594)
H19: at (1.257, -2.500, 0.925)
C20: at (-0.194, 0.609, 0.932)
H21: at (-1.820, -0.752, 2.323)
H22: at (1.863, 1.107, 0.670)
S23: at (0.948, 1.592, -1.903)

Bonds of each atom but hydrogen, with their lengths:
C1: H3 1.091, H9 1.085, C13 1.500, H19 1.090
O2: S23 1.428
O5: C15 1.434, C20 1.337
C10: H6 1.085, H7 1.087, H18 1.086, S23 1.753
O11: C17 1.420, S23 1.599
O12: C20 1.201
C13: C1 1.500, O14 1.209, C15 1.522
O14: C13 1.209
C15: H4 1.087, O5 1.434, C13 1.522, H21 1.085
O16: S23 1.419
C17: H8 1.088, O11 1.420, C20 1.511, H22 1.087
C20: O5 1.337, O12 1.201, C17 1.511
S23: O2 1.428, C10 1.753, O11 1.599, O16 1.419

Double bonds: O2=S23, O12=C20, C13=O14, O16=S23

SMILES: CC(=O)COC(=O)COS(C)(=O)=O

Atoms in the order of the SMILES: C1, C13, O14, C15, O5, C20, O12, C17, O11, S23, C10, O2, O16